Distorted molecules: calculated positions (Å) and forces (eV/Å, ±0.009); atoms in the order of the SMILES, hydrogens last

C[S@](=O)c1cc(O)[nH]n1

Energy above the relaxed shape: 4.98 eV

atom x y z Fx Fy Fz
C1 -1.78 1.44 1.33 0.48 1.62 0.04
S2 -1.46 -0.34 1.43 -1.97 1.30 -5.46
O3 -0.77 -0.51 2.64 2.67 -0.73 3.67
C4 -0.18 -0.28 -0.09 -7.07 -0.84 10.09
C5 0.98 -0.85 0.21 -2.40 2.44 -13.63
C6 1.39 -0.55 -1.20 1.64 -3.72 1.14
O7 2.55 -0.94 -1.81 -0.02 0.40 -0.57
N8 0.21 -0.40 -1.94 14.09 -2.23 -5.52
N9 -0.69 -0.24 -1.23 -11.84 3.08 4.47
H10 -0.67 1.90 1.51 -3.03 -0.67 -0.30
H11 -2.56 1.69 2.15 1.58 -0.26 -1.09
H12 -2.25 1.79 0.33 1.06 -0.75 1.51
H13 1.51 -0.84 0.95 5.95 -0.13 8.69
H14 3.21 -1.24 -1.17 -0.66 0.31 -0.19
H15 0.25 -0.38 -2.90 -0.48 0.17 -2.84

NC[C@H]1C=C([C@@H]2CO2)C1

Energy above the relaxed shape: 0.28 eV

atom x y z Fx Fy Fz
N1 1.64 2.33 1.42 1.51 0.28 0.45
C2 0.52 2.19 0.56 -1.26 1.84 -0.05
C3 -0.19 0.95 0.93 -1.46 -2.01 -1.58
C4 -1.36 0.53 -0.01 1.67 -0.16 0.88
C5 -0.76 -0.60 -0.43 0.72 0.07 -0.15
C6 -1.12 -1.66 -1.38 0.57 -0.66 0.75
C7 -0.59 -3.04 -1.16 -0.64 1.27 -1.19
O8 -0.05 -2.17 -2.20 -0.57 -0.54 0.80
C9 0.49 -0.38 0.40 -0.57 -0.59 1.17
H10 2.33 1.60 1.25 -0.30 0.42 0.07
H11 2.09 3.23 1.26 0.07 -0.30 0.10
H12 0.76 2.19 -0.52 -0.13 -0.02 0.13
H13 -0.18 3.07 0.77 0.83 -0.99 -0.47
H14 -0.45 0.89 1.97 0.08 0.21 0.41
H15 -2.28 0.96 -0.23 -1.32 0.65 -0.29
H16 -2.08 -1.56 -1.85 -0.19 -0.02 -0.38
H17 0.03 -3.24 -0.33 0.86 0.10 0.74
H18 -1.17 -3.89 -1.48 -0.16 -0.08 -0.44
H19 0.66 -1.13 1.21 -0.10 0.41 -0.54
H20 1.42 -0.25 -0.13 0.38 0.13 -0.41